# Electron affinities of radicals, computed (isolated molecules, 298.15 K, ±0.5 kcal/mol)

radical	anion	electron affinity (kcal/mol)
NCc1cocc1C[O]	NCc1cocc1C[O-]	56.7
CSN1CCC([N]C(C)=O)C1	CSN1CCC([N-]C(C)=O)C1	68.1
[CH2]C(=O)NC1CCN(SC)C1	[CH2-]C(=O)NC1CCN(SC)C1	41.5
N#C[CH]C(N)CN	N#C[CH-]C(N)CN	39.1
N#CCC([NH])CN	N#CCC([NH-])CN	38.8
N#CCC(N)C[NH]	N#CCC(N)C[NH-]	33.4
COC(=O)c1cccc([N]C(=O)CCN)c1	COC(=O)c1cccc([N-]C(=O)CCN)c1	69.6
COC(=O)c1cccc(NC(=O)[CH]CN)c1	COC(=O)c1cccc(NC(=O)[CH-]CN)c1	47.6